Electron affinities of radicals, calculated (isolated molecules, 298.15 K, ±0.02 eV)

| radical | anion | electron affinity (eV) |
| --- | --- | --- |
| [CH2]C(=O)COC(=O)c1cccc(C2CC2)c1 | [CH2-]C(=O)COC(=O)c1cccc(C2CC2)c1 | 2.163 |
| CC(=O)[CH]OC(=O)c1cccc(C2CC2)c1 | CC(=O)[CH-]OC(=O)c1cccc(C2CC2)c1 | 1.996 |
| C=Cc1cccc([N]CC(=O)O)c1 | C=Cc1cccc([N-]CC(=O)O)c1 | 2.581 |
| C=Cc1cccc(N[CH]C(=O)O)c1 | C=Cc1cccc(N[CH-]C(=O)O)c1 | 1.515 |
| [CH2]C(=O)OCSCCc1ccccc1 | [CH2-]C(=O)OCSCCc1ccccc1 | 2.365 |
| [CH2]C(=O)CSC[N+](=O)[O-] | [CH2-]C(=O)CSC[N+](=O)[O-] | 2.615 |
| CC(=O)[CH]SC[N+](=O)[O-] | CC(=O)[CH-]SC[N+](=O)[O-] | 2.509 |